# Torsional energies (computed, gas phase, the rest relaxed at each angle, atoms numbered as in the SMILES, hydrogens last, machine-learned potential, ±0.4 kJ/mol)

## CC(=O)Oc1cc(=O)[nH]c(=O)[nH]1

{"c2_o4_c5_c6_angle_degrees": 0, "relative_energy_kj_per_mol": 2}
{"c2_o4_c5_c6_angle_degrees": 15, "relative_energy_kj_per_mol": 2}
{"c2_o4_c5_c6_angle_degrees": 30, "relative_energy_kj_per_mol": 3}
{"c2_o4_c5_c6_angle_degrees": 45, "relative_energy_kj_per_mol": 3}
{"c2_o4_c5_c6_angle_degrees": 60, "relative_energy_kj_per_mol": 4}
{"c2_o4_c5_c6_angle_degrees": 75, "relative_energy_kj_per_mol": 4}
{"c2_o4_c5_c6_angle_degrees": 90, "relative_energy_kj_per_mol": 3}
{"c2_o4_c5_c6_angle_degrees": 105, "relative_energy_kj_per_mol": 3}
{"c2_o4_c5_c6_angle_degrees": 120, "relative_energy_kj_per_mol": 2}
{"c2_o4_c5_c6_angle_degrees": 135, "relative_energy_kj_per_mol": 2}
{"c2_o4_c5_c6_angle_degrees": 150, "relative_energy_kj_per_mol": 1}
{"c2_o4_c5_c6_angle_degrees": 165, "relative_energy_kj_per_mol": 0}
{"c2_o4_c5_c6_angle_degrees": 180, "relative_energy_kj_per_mol": 0}
{"c2_o4_c5_c6_angle_degrees": 195, "relative_energy_kj_per_mol": 0}
{"c2_o4_c5_c6_angle_degrees": 210, "relative_energy_kj_per_mol": 1}
{"c2_o4_c5_c6_angle_degrees": 225, "relative_energy_kj_per_mol": 2}
{"c2_o4_c5_c6_angle_degrees": 240, "relative_energy_kj_per_mol": 2}
{"c2_o4_c5_c6_angle_degrees": 255, "relative_energy_kj_per_mol": 3}
{"c2_o4_c5_c6_angle_degrees": 270, "relative_energy_kj_per_mol": 3}
{"c2_o4_c5_c6_angle_degrees": 285, "relative_energy_kj_per_mol": 4}
{"c2_o4_c5_c6_angle_degrees": 300, "relative_energy_kj_per_mol": 4}
{"c2_o4_c5_c6_angle_degrees": 315, "relative_energy_kj_per_mol": 3}
{"c2_o4_c5_c6_angle_degrees": 330, "relative_energy_kj_per_mol": 3}
{"c2_o4_c5_c6_angle_degrees": 345, "relative_energy_kj_per_mol": 2}

## CP(C)BCC#N

{"p2_b4_c5_c6_angle_degrees": 0, "relative_energy_kj_per_mol": 0}
{"p2_b4_c5_c6_angle_degrees": 15, "relative_energy_kj_per_mol": 0}
{"p2_b4_c5_c6_angle_degrees": 30, "relative_energy_kj_per_mol": 1}
{"p2_b4_c5_c6_angle_degrees": 45, "relative_energy_kj_per_mol": 4}
{"p2_b4_c5_c6_angle_degrees": 60, "relative_energy_kj_per_mol": 6}
{"p2_b4_c5_c6_angle_degrees": 75, "relative_energy_kj_per_mol": 7}
{"p2_b4_c5_c6_angle_degrees": 90, "relative_energy_kj_per_mol": 8}
{"p2_b4_c5_c6_angle_degrees": 105, "relative_energy_kj_per_mol": 8}
{"p2_b4_c5_c6_angle_degrees": 120, "relative_energy_kj_per_mol": 8}
{"p2_b4_c5_c6_angle_degrees": 135, "relative_energy_kj_per_mol": 8}
{"p2_b4_c5_c6_angle_degrees": 150, "relative_energy_kj_per_mol": 9}
{"p2_b4_c5_c6_angle_degrees": 165, "relative_energy_kj_per_mol": 10}
{"p2_b4_c5_c6_angle_degrees": 180, "relative_energy_kj_per_mol": 10}
{"p2_b4_c5_c6_angle_degrees": 195, "relative_energy_kj_per_mol": 10}
{"p2_b4_c5_c6_angle_degrees": 210, "relative_energy_kj_per_mol": 9}
{"p2_b4_c5_c6_angle_degrees": 225, "relative_energy_kj_per_mol": 8}
{"p2_b4_c5_c6_angle_degrees": 240, "relative_energy_kj_per_mol": 8}
{"p2_b4_c5_c6_angle_degrees": 255, "relative_energy_kj_per_mol": 8}
{"p2_b4_c5_c6_angle_degrees": 270, "relative_energy_kj_per_mol": 8}
{"p2_b4_c5_c6_angle_degrees": 285, "relative_energy_kj_per_mol": 7}
{"p2_b4_c5_c6_angle_degrees": 300, "relative_energy_kj_per_mol": 6}
{"p2_b4_c5_c6_angle_degrees": 315, "relative_energy_kj_per_mol": 4}
{"p2_b4_c5_c6_angle_degrees": 330, "relative_energy_kj_per_mol": 1}
{"p2_b4_c5_c6_angle_degrees": 345, "relative_energy_kj_per_mol": 0}

## C#CC[C@@H]1C=CC1

{"c2_c3_c4_c5_angle_degrees": 0, "relative_energy_kj_per_mol": 18}
{"c2_c3_c4_c5_angle_degrees": 15, "relative_energy_kj_per_mol": 13}
{"c2_c3_c4_c5_angle_degrees": 30, "relative_energy_kj_per_mol": 6}
{"c2_c3_c4_c5_angle_degrees": 45, "relative_energy_kj_per_mol": 2}
{"c2_c3_c4_c5_angle_degrees": 60, "relative_energy_kj_per_mol": 3}
{"c2_c3_c4_c5_angle_degrees": 75, "relative_energy_kj_per_mol": 8}
{"c2_c3_c4_c5_angle_degrees": 90, "relative_energy_kj_per_mol": 14}
{"c2_c3_c4_c5_angle_degrees": 105, "relative_energy_kj_per_mol": 19}
{"c2_c3_c4_c5_angle_degrees": 120, "relative_energy_kj_per_mol": 18}
{"c2_c3_c4_c5_angle_degrees": 135, "relative_energy_kj_per_mol": 12}
{"c2_c3_c4_c5_angle_degrees": 150, "relative_energy_kj_per_mol": 4}
{"c2_c3_c4_c5_angle_degrees": 165, "relative_energy_kj_per_mol": 0}
{"c2_c3_c4_c5_angle_degrees": 180, "relative_energy_kj_per_mol": 1}
{"c2_c3_c4_c5_angle_degrees": 195, "relative_energy_kj_per_mol": 6}
{"c2_c3_c4_c5_angle_degrees": 210, "relative_energy_kj_per_mol": 12}
{"c2_c3_c4_c5_angle_degrees": 225, "relative_energy_kj_per_mol": 17}
{"c2_c3_c4_c5_angle_degrees": 240, "relative_energy_kj_per_mol": 16}
{"c2_c3_c4_c5_angle_degrees": 255, "relative_energy_kj_per_mol": 10}
{"c2_c3_c4_c5_angle_degrees": 270, "relative_energy_kj_per_mol": 4}
{"c2_c3_c4_c5_angle_degrees": 285, "relative_energy_kj_per_mol": 0}
{"c2_c3_c4_c5_angle_degrees": 300, "relative_energy_kj_per_mol": 1}
{"c2_c3_c4_c5_angle_degrees": 315, "relative_energy_kj_per_mol": 6}
{"c2_c3_c4_c5_angle_degrees": 330, "relative_energy_kj_per_mol": 13}
{"c2_c3_c4_c5_angle_degrees": 345, "relative_energy_kj_per_mol": 18}

## C1=CC([C@@H]2CO2)C=C1

{"c2_c3_c4_c5_angle_degrees": 0, "relative_energy_kj_per_mol": 6}
{"c2_c3_c4_c5_angle_degrees": 15, "relative_energy_kj_per_mol": 2}
{"c2_c3_c4_c5_angle_degrees": 30, "relative_energy_kj_per_mol": 1}
{"c2_c3_c4_c5_angle_degrees": 45, "relative_energy_kj_per_mol": 4}
{"c2_c3_c4_c5_angle_degrees": 60, "relative_energy_kj_per_mol": 10}
{"c2_c3_c4_c5_angle_degrees": 75, "relative_energy_kj_per_mol": 16}
{"c2_c3_c4_c5_angle_degrees": 90, "relative_energy_kj_per_mol": 19}
{"c2_c3_c4_c5_angle_degrees": 105, "relative_energy_kj_per_mol": 16}
{"c2_c3_c4_c5_angle_degrees": 120, "relative_energy_kj_per_mol": 11}
{"c2_c3_c4_c5_angle_degrees": 135, "relative_energy_kj_per_mol": 8}
{"c2_c3_c4_c5_angle_degrees": 150, "relative_energy_kj_per_mol": 8}
{"c2_c3_c4_c5_angle_degrees": 165, "relative_energy_kj_per_mol": 11}
{"c2_c3_c4_c5_angle_degrees": 180, "relative_energy_kj_per_mol": 15}
{"c2_c3_c4_c5_angle_degrees": 195, "relative_energy_kj_per_mol": 19}
{"c2_c3_c4_c5_angle_degrees": 210, "relative_energy_kj_per_mol": 17}
{"c2_c3_c4_c5_angle_degrees": 225, "relative_energy_kj_per_mol": 11}
{"c2_c3_c4_c5_angle_degrees": 240, "relative_energy_kj_per_mol": 4}
{"c2_c3_c4_c5_angle_degrees": 255, "relative_energy_kj_per_mol": 0}
{"c2_c3_c4_c5_angle_degrees": 270, "relative_energy_kj_per_mol": 0}
{"c2_c3_c4_c5_angle_degrees": 285, "relative_energy_kj_per_mol": 3}
{"c2_c3_c4_c5_angle_degrees": 300, "relative_energy_kj_per_mol": 9}
{"c2_c3_c4_c5_angle_degrees": 315, "relative_energy_kj_per_mol": 15}
{"c2_c3_c4_c5_angle_degrees": 330, "relative_energy_kj_per_mol": 16}
{"c2_c3_c4_c5_angle_degrees": 345, "relative_energy_kj_per_mol": 12}

## O[C@@H]1C=CCC1

{"h7_o1_c2_c3_angle_degrees": 0, "relative_energy_kj_per_mol": 3}
{"h7_o1_c2_c3_angle_degrees": 15, "relative_energy_kj_per_mol": 2}
{"h7_o1_c2_c3_angle_degrees": 30, "relative_energy_kj_per_mol": 1}
{"h7_o1_c2_c3_angle_degrees": 45, "relative_energy_kj_per_mol": 0}
{"h7_o1_c2_c3_angle_degrees": 60, "relative_energy_kj_per_mol": 1}
{"h7_o1_c2_c3_angle_degrees": 75, "relative_energy_kj_per_mol": 3}
{"h7_o1_c2_c3_angle_degrees": 90, "relative_energy_kj_per_mol": 7}
{"h7_o1_c2_c3_angle_degrees": 105, "relative_energy_kj_per_mol": 10}
{"h7_o1_c2_c3_angle_degrees": 120, "relative_energy_kj_per_mol": 11}
{"h7_o1_c2_c3_angle_degrees": 135, "relative_energy_kj_per_mol": 10}
{"h7_o1_c2_c3_angle_degrees": 150, "relative_energy_kj_per_mol": 8}
{"h7_o1_c2_c3_angle_degrees": 165, "relative_energy_kj_per_mol": 6}
{"h7_o1_c2_c3_angle_degrees": 180, "relative_energy_kj_per_mol": 4}
{"h7_o1_c2_c3_angle_degrees": 195, "relative_energy_kj_per_mol": 4}
{"h7_o1_c2_c3_angle_degrees": 210, "relative_energy_kj_per_mol": 5}
{"h7_o1_c2_c3_angle_degrees": 225, "relative_energy_kj_per_mol": 7}
{"h7_o1_c2_c3_angle_degrees": 240, "relative_energy_kj_per_mol": 8}
{"h7_o1_c2_c3_angle_degrees": 255, "relative_energy_kj_per_mol": 7}
{"h7_o1_c2_c3_angle_degrees": 270, "relative_energy_kj_per_mol": 6}
{"h7_o1_c2_c3_angle_degrees": 285, "relative_energy_kj_per_mol": 4}
{"h7_o1_c2_c3_angle_degrees": 300, "relative_energy_kj_per_mol": 3}
{"h7_o1_c2_c3_angle_degrees": 315, "relative_energy_kj_per_mol": 3}
{"h7_o1_c2_c3_angle_degrees": 330, "relative_energy_kj_per_mol": 4}
{"h7_o1_c2_c3_angle_degrees": 345, "relative_energy_kj_per_mol": 4}